Calculated deprotonation enthalpies (gas phase, 298.15 K, machine-learned potential, ±2 kJ/mol)

C#Cc1cccc(NC(=O)CC(C)C)c1

ion formed: atom, deprotonation enthalpy (kJ/mol)
C#Cc1cccc([N-]C(=O)CC(C)C)c1: N, 1438.4
C#Cc1cccc(NC(=O)[CH-]C(C)C)c1: C, 1518.1
[C-]#Cc1cccc(NC(=O)CC(C)C)c1: C, 1540.1

C#Cc1cccc(NC(=O)CC(F)(F)F)c1

C#Cc1cccc([N-]C(=O)CC(F)(F)F)c1: N, 1406.8
C#Cc1cccc(NC(=O)[CH-]C(F)(F)F)c1: C, 1447.8
[C-]#Cc1cccc(NC(=O)CC(F)(F)F)c1: C, 1532.6

C#Cc1cccc(NC(=O)CC(N)=O)c1

C#Cc1cccc([N-]C(=O)CC(N)=O)c1: N, 1404.5
C#Cc1cccc(NC(=O)[CH-]C(N)=O)c1: C, 1414.1
C#Cc1cccc(NC(=O)CC([NH-])=O)c1: N, 1423.8
[C-]#Cc1cccc(NC(=O)CC(N)=O)c1: C, 1530.5

C#Cc1cccc(NC(=O)CC)c1

C#Cc1cccc([N-]C(=O)CC)c1: N, 1442.6
C#Cc1cccc(NC(=O)[CH-]C)c1: C, 1525.3
[C-]#Cc1cccc(NC(=O)CC)c1: C, 1541.4

C#Cc1cccc(NC(=O)CC2CC2)c1

C#Cc1cccc([N-]C(=O)CC2CC2)c1: N, 1443.0
C#Cc1cccc(NC(=O)[CH-]C2CC2)c1: C, 1517.8
[C-]#Cc1cccc(NC(=O)CC2CC2)c1: C, 1542.5

C#Cc1cccc(NC(=O)CC=C)c1

C#Cc1cccc([N-]C(=O)CC=C)c1: N, 1436.3
C#Cc1cccc(NC(=O)[CH-]C=C)c1: C, 1467.2
[C-]#Cc1cccc(NC(=O)CC=C)c1: C, 1541.4

C#Cc1cccc(NC(=O)CC=O)c1

C#Cc1cccc(NC(=O)[CH-]C=O)c1: C, 1369.2
C#Cc1cccc([N-]C(=O)CC=O)c1: N, 1414.1
[C-]#Cc1cccc(NC(=O)CC=O)c1: C, 1535.5

C#Cc1cccc(NC(=O)CCN)c1

C#Cc1cccc([N-]C(=O)CCN)c1: N, 1437.9
C#Cc1cccc(NC(=O)[CH-]CN)c1: C, 1513.3
[C-]#Cc1cccc(NC(=O)CCN)c1: C, 1545.2